## Computed bonds broken and formed (isolated molecules, 298.15 K, bond dissociation enthalpies in kJ/mol, machine-learned potential, ±2 kJ/mol)

CC(C)(C)COC(=O)NCBr + hydrogen sulfide (S) -> CC(C)(C)S + COC(=O)NCBr
Broken: C-C in CC(C)(C)COC(=O)NCBr 368, S-H in hydrogen sulfide (S) 380
Formed: C-S in CC(C)(C)S 305, C-H in COC(=O)NCBr 418
ΔH = 748 - 723 = 25 kJ/mol